## Enthalpies of homolysis (computed, isolated molecules, 298.15 K, some bonds left out, ±1.9 kJ/mol)

### O=C(O)CS

bond,radicals formed,enthalpy of homolysis (kJ/mol)
C-S,[CH2]C(=O)O + [SH],287.3
C-H,O=C(O)[CH]S + [H],349.9
C-C,O=[C]O + [CH2]S,352.5
S-H,O=C(O)C[S] + [H],367.5
C-O,O=[C]CS + [OH],452.1
O-H,[O]C(=O)CS + [H],457.6

### CN(CS)C(=O)CBr

bond,radicals formed,enthalpy of homolysis (kJ/mol)
C-Br,[CH2]C(=O)N(C)CS + [Br],271.4
C-S,[CH2]N(C)C(=O)CBr + [SH],286.3
C-C,CN([C]=O)CS + [CH2]Br,351.0
C-N,C[N]C(=O)CBr + [CH2]S,355.0
S-H,CN(C[S])C(=O)CBr + [H],370.5
C-N,[CH3] + O=C(CBr)[N]CS,376.6
C-N,C[N]CS + O=[C]CBr,381.0
C-H,CN([CH]S)C(=O)CBr + [H],390.3
C-H,[CH2]N(CS)C(=O)CBr + [H],393.0

### COCC(=O)C=CCS

bond,radicals formed,enthalpy of homolysis (kJ/mol)
C-S,[CH2]C=CC(=O)COC + [SH],236.3
C-H,COCC(=O)C=C[CH]S + [H],326.4
C-O,C[O] + [CH2]C(=O)C=CCS,327.0
C-C,[CH2]OC + O=[C]C=CCS,327.6
C-O,[CH3] + [O]CC(=O)C=CCS,347.6
C-H,CO[CH]C(=O)C=CCS + [H],351.7
S-H,COCC(=O)C=CC[S] + [H],367.5
C-C,[CH]=CC(=O)COC + [CH2]S,399.7
C-C,COC[C]=O + [CH]=CCS,402.4
C-H,[CH2]OCC(=O)C=CCS + [H],404.5
C-H,COCC(=O)C=[C]CS + [H],451.4
C-H,COCC(=O)[C]=CCS + [H],457.9

### NC(=O)Nc1ccco1

bond,radicals formed,enthalpy of homolysis (kJ/mol)
C-N,N[C]=O + [NH]c1ccco1,292.5
N-H,NC(=O)[N]c1ccco1 + [H],338.4
C-N,[NH2] + O=[C]Nc1ccco1,410.4
N-H,[NH]C(=O)Nc1ccco1 + [H],444.1
C-N,[NH]C(N)=O + [c]1ccco1,476.2
C-H,NC(=O)Nc1cc[c]o1 + [H],499.1
C-H,NC(=O)Nc1c[c]co1 + [H],501.6
C-H,NC(=O)Nc1[c]cco1 + [H],505.3

### CCCC(O)C=O

bond,radicals formed,enthalpy of homolysis (kJ/mol)
C-C,[CH2]CC + O=C[CH]O,296.1
C-H,CCC[C](O)C=O + [H],320.0
C-C,CCC[CH]O + [CH]=O,341.7
C-O,CCC[CH]C=O + [OH],366.1
C-C,[CH3] + [CH2]CC(O)C=O,374.5
C-C,[CH2]C + [CH2]C(O)C=O,375.0
C-H,CCCC(O)[C]=O + [H],382.2
C-H,C[CH]CC(O)C=O + [H],412.9
C-H,CC[CH]C(O)C=O + [H],418.0
C-H,[CH2]CCC(O)C=O + [H],423.6
O-H,CCCC([O])C=O + [H],453.7

### CCOC1CCCC1

bond,radicals formed,enthalpy of homolysis (kJ/mol)
C-O,CC[O] + [CH]1CCCC1,352.1
C-O,[CH2]C + [O]C1CCCC1,354.1
C-C,[CH3] + [CH2]OC1CCCC1,365.5
C-H,CCO[C]1CCCC1 + [H],393.0
C-H,C[CH]OC1CCCC1 + [H],393.5
C-H,CCOC1C[CH]CC1 + [H],404.3
C-H,CCOC1[CH]CCC1 + [H],406.1
C-H,[CH2]COC1CCCC1 + [H],428.4

### COC(=O)C(C)CBr

bond,radicals formed,enthalpy of homolysis (kJ/mol)
C-Br,[CH2]C(C)C(=O)OC + [Br],298.4
C-C,C[CH]C(=O)OC + [CH2]Br,343.4
C-C,COC(=O)[CH]CBr + [CH3],346.5
C-C,CO[C]=O + C[CH]CBr,369.1
C-O,[CH3] + CC(CBr)C([O])=O,370.8
C-H,COC(=O)[C](C)CBr + [H],374.4
C-H,COC(=O)C(C)[CH]Br + [H],416.7
C-H,[CH2]OC(=O)C(C)CBr + [H],417.7
C-O,C[O] + CC([C]=O)CBr,420.6
C-H,[CH2]C(CBr)C(=O)OC + [H],427.8

### CCCN=CC1CCC1

bond,radicals formed,enthalpy of homolysis (kJ/mol)
C-N,[CH2]CC + [N]=CC1CCC1,315.9
C-C,[CH2]C + [CH2]N=CC1CCC1,325.5
C-H,CC[CH]N=CC1CCC1 + [H],361.0
C-H,CCCN=C[C]1CCC1 + [H],366.3
C-C,[CH3] + [CH2]CN=CC1CCC1,378.3
C-C,[CH]=NCCC + [CH]1CCC1,380.9
C-H,CCCN=[C]C1CCC1 + [H],404.1
C-H,C[CH]CN=CC1CCC1 + [H],417.6
C-H,CCCN=CC1C[CH]C1 + [H],419.5
C-H,CCCN=CC1[CH]CC1 + [H],420.8
C-H,[CH2]CCN=CC1CCC1 + [H],425.8